Vibrations (calculated, isolated molecules, harmonic)

**CCC/N=C/c1ccccc1, C10H13N**

Frequencies (harmonic, cm-1): 32, 58, 104, 109, 164, 242, 294, 312, 345, 411, 413, 490, 539, 626, 641, 705, 765, 783, 860, 864, 886, 930, 936, 987, 995, 995, 1012, 1017, 1046, 1091, 1103, 1125, 1170, 1175, 1191, 1248, 1267, 1304, 1330, 1351, 1374, 1379, 1408, 1418, 1485, 1487, 1497, 1507, 1515, 1531, 1630, 1652, 1703, 2964, 2999, 3034, 3042, 3069, 3085, 3109, 3121, 3172, 3184, 3195, 3206, 3212
Zero-point energy: 544 kJ/mol
Entropy at 298.15 K (vibrations below 60 cm^-1 counted as 60): 426.1 J/(mol K)
Rotational constants (GHz): 2.950, 0.481, 0.465

**CC(C)(C)C(=O)CC(=O)Br, C7H11BrO2**

Frequencies (harmonic, cm-1): 27, 37, 70, 120, 185, 214, 224, 255, 275, 317, 337, 349, 360, 368, 451, 504, 560, 590, 648, 803, 860, 935, 955, 961, 968, 1021, 1036, 1061, 1091, 1204, 1247, 1262, 1286, 1340, 1402, 1408, 1434, 1449, 1486, 1489, 1491, 1508, 1514, 1525, 1769, 1869, 3034, 3037, 3045, 3067, 3112, 3114, 3116, 3122, 3123, 3139, 3140
Zero-point energy: 444 kJ/mol
Entropy at 298.15 K (vibrations below 60 cm^-1 counted as 60): 455.0 J/(mol K)
Rotational constants (GHz): 1.667, 0.519, 0.472

**C[Si](C)(C)c1nnc2c(n1)CCCC2, C10H17N3Si**

Frequencies (harmonic, cm-1): 9, 50, 87, 98, 119, 144, 160, 168, 174, 186, 189, 229, 248, 296, 349, 354, 395, 401, 458, 483, 570, 612, 629, 670, 681, 709, 710, 730, 764, 774, 798, 846, 866, 869, 871, 879, 909, 925, 968, 1015, 1050, 1089, 1108, 1153, 1167, 1213, 1228, 1274, 1282, 1287, 1289, 1296, 1326, 1352, 1374, 1384, 1395, 1408, 1454, 1457, 1461, 1467, 1468, 1472, 1478, 1480, 1499, 1507, 1556, 1563, 3027, 3030, 3030, 3030, 3032, 3034, 3038, 3092, 3094, 3099, 3102, 3112, 3113, 3116, 3121, 3122, 3122
Zero-point energy: 677 kJ/mol
Entropy at 298.15 K (vibrations below 60 cm^-1 counted as 60): 520.3 J/(mol K)
Rotational constants (GHz): 1.408, 0.332, 0.297

**CN(C)[C@H]1CS[C@H](CS[C@@H]2CCCC[C@@H]2C(=O)O)N1, C13H24N2O2S2**

Frequencies (harmonic, cm-1): 14, 32, 38, 51, 66, 71, 90, 96, 125, 157, 162, 214, 217, 230, 231, 273, 306, 311, 334, 350, 369, 372, 400, 436, 467, 474, 487, 500, 531, 554, 603, 644, 680, 706, 724, 734, 755, 762, 804, 836, 854, 857, 864, 879, 925, 932, 936, 947, 960, 1021, 1039, 1052, 1065, 1078, 1079, 1085, 1099, 1108, 1124, 1150, 1152, 1160, 1168, 1179, 1205, 1221, 1229, 1238, 1262, 1262, 1273, 1286, 1301, 1309, 1311, 1317, 1330, 1332, 1363, 1366, 1374, 1386, 1387, 1389, 1413, 1442, 1458, 1471, 1483, 1484, 1491, 1494, 1496, 1498, 1502, 1508, 1512, 1521, 1821, 2929, 2938, 2946, 2997, 3008, 3016, 3030, 3044, 3054, 3071, 3081, 3084, 3095, 3096, 3098, 3103, 3104, 3114, 3117, 3140, 3155, 3159, 3486, 3767
Zero-point energy: 977 kJ/mol
Entropy at 298.15 K (vibrations below 60 cm^-1 counted as 60): 615.4 J/(mol K)
Rotational constants (GHz): 0.538, 0.181, 0.149

**CN(C)[C@H]1CS[C@@H](CS[C@H]2CCCC[C@H]2C(=O)O)N1, C13H24N2O2S2**

Frequencies (harmonic, cm-1): 22, 30, 38, 50, 68, 90, 104, 127, 139, 157, 171, 208, 220, 235, 243, 267, 282, 319, 338, 350, 359, 369, 438, 444, 482, 487, 491, 517, 527, 547, 588, 600, 624, 655, 708, 731, 752, 783, 806, 856, 858, 869, 893, 925, 931, 934, 937, 946, 998, 1037, 1038, 1052, 1068, 1080, 1090, 1099, 1103, 1110, 1129, 1151, 1160, 1179, 1188, 1191, 1222, 1227, 1239, 1247, 1253, 1264, 1276, 1292, 1303, 1313, 1317, 1319, 1331, 1334, 1368, 1369, 1379, 1387, 1390, 1391, 1406, 1441, 1460, 1469, 1478, 1483, 1491, 1494, 1496, 1498, 1503, 1508, 1511, 1522, 1798, 2912, 2943, 2950, 2990, 3012, 3015, 3029, 3044, 3051, 3053, 3065, 3080, 3083, 3091, 3093, 3094, 3109, 3120, 3124, 3128, 3138, 3159, 3436, 3763
Zero-point energy: 978 kJ/mol
Entropy at 298.15 K (vibrations below 60 cm^-1 counted as 60): 608.2 J/(mol K)
Rotational constants (GHz): 0.595, 0.167, 0.153

**CO[N@]1C[C@@H]1C(C)(C)C, C7H15NO**

Frequencies (harmonic, cm-1): 69, 98, 159, 198, 230, 250, 267, 284, 306, 315, 356, 381, 396, 444, 520, 611, 708, 749, 835, 889, 946, 954, 962, 996, 1001, 1050, 1072, 1095, 1107, 1128, 1182, 1186, 1230, 1242, 1257, 1264, 1322, 1395, 1397, 1407, 1431, 1464, 1484, 1485, 1494, 1494, 1503, 1510, 1513, 1522, 1533, 3022, 3025, 3030, 3035, 3094, 3097, 3100, 3104, 3108, 3128, 3131, 3136, 3140, 3151, 3237
Zero-point energy: 564 kJ/mol
Entropy at 298.15 K (vibrations below 60 cm^-1 counted as 60): 412.2 J/(mol K)
Rotational constants (GHz): 2.511, 1.216, 1.054